A distorted molecule, calculated positions (Å), relaxed positions (Å), forces (eV/Å, ±0.009) and work on the way back, half of force times distance (eV). Atoms in the order of the SMILES, hydrogens last

C=C[C@@H](C)N/C=C/[C@H]1CO1

{"atoms": ["C", "C", "C", "C", "N", "C", "C", "C", "C", "O", "H", "H", "H", "H", "H", "H", "H", "H", "H", "H", "H", "H", "H"],
 "positions": [[1.162, 0.574, -3.673], [0.626, -0.228, -2.755], [0.487, 0.081, -1.291], [1.017, 1.45, -0.886], [-0.848, -0.156, -0.876], [-1.306, -0.217, 0.383], [-0.528, -0.455, 1.45], [-1.116, -0.637, 2.782], [-0.42, -1.352, 3.853], [-0.49, 0.075, 3.87], [1.559, 1.547, -3.422], [1.221, 0.268, -4.707], [0.237, -1.196, -3.051], [1.041, -0.689, -0.745], [2.088, 1.525, -1.072], [0.837, 1.62, 0.173], [0.511, 2.234, -1.45], [-1.559, 0.386, -1.528], [-2.379, -0.149, 0.52], [0.55, -0.509, 1.378], [-2.201, -0.614, 2.824], [0.564, -1.757, 3.655], [-0.99, -1.849, 4.629]],
 "relaxed_positions": [[1.162, 0.574, -3.673], [0.626, -0.228, -2.755], [0.487, 0.081, -1.291], [1.017, 1.45, -0.886], [-0.913, -0.107, -0.935], [-1.306, -0.217, 0.383], [-0.528, -0.455, 1.45], [-1.116, -0.637, 2.782], [-0.42, -1.352, 3.853], [-0.49, 0.075, 3.87], [1.559, 1.547, -3.422], [1.221, 0.268, -4.707], [0.237, -1.196, -3.051], [1.041, -0.689, -0.745], [2.088, 1.525, -1.072], [0.837, 1.62, 0.173], [0.511, 2.234, -1.45], [-1.559, 0.386, -1.528], [-2.379, -0.149, 0.52], [0.55, -0.509, 1.378], [-2.201, -0.614, 2.824], [0.564, -1.757, 3.655], [-0.99, -1.849, 4.629]],
 "forces": [[0.008, 0.028, 0.013], [-0.191, -0.067, 0.064], [1.273, -0.226, 0.48], [0.026, 0.023, 0.005], [-3.874, 2.111, -4.281], [0.45, -0.371, 1.758], [-0.161, 0.021, 0.489], [0.065, 0.008, -0.001], [-0.037, 0.002, 0.028], [-0.006, 0.012, 0.041], [-0.002, 0.001, -0.008], [0.005, -0.008, 0.017], [0.001, 0.011, 0.003], [0.444, 0.045, -0.096], [-0.021, 0.013, -0.003], [0.004, -0.004, -0.004], [-0.011, 0.016, -0.005], [1.957, -1.616, 1.731], [0.061, 0.016, -0.194], [-0.021, -0.009, -0.019], [0.003, -0.002, -0.001], [0.01, -0.005, -0.004], [0.018, 0.003, -0.014]],
 "work": [[0.0], [0.0], [0.0], [0.0], [0.304], [0.0], [0.0], [0.0], [0.0], [0.0], [0.0], [0.0], [0.0], [0.0], [0.0], [0.0], [0.0], [0.0], [0.0], [0.0], [0.0], [0.0], [0.0]]}

Sum of the work: 0.304 eV. Energy above the relaxed shape: 0.324 eV